Vibrations (calculated, gas phase, harmonic):

COC(=O)C/C(=N\O)C(F)F, C5H7F2NO3:

Vibrational wavenumbers, cm⁻¹: 18, 55, 57, 108, 143, 162, 193, 199, 280, 320, 373, 402, 421, 458, 564, 593, 608, 707, 760, 891, 918, 969, 1004, 1044, 1088, 1144, 1186, 1205, 1215, 1234, 1318, 1369, 1373, 1387, 1454, 1468, 1480, 1497, 1509, 1725, 1810, 3068, 3082, 3135, 3142, 3151, 3184, 3840
Zero-point energy: 343 kJ/mol
Entropy at 298.15 K (vibrations below 60 cm^-1 counted as 60): 450.3 J/(mol K)
Rotational constants (GHz): 1.583, 0.712, 0.580

C#CC[C@H]1COOO1, C5H6O3:

Vibrational wavenumbers, cm⁻¹: 80, 90, 135, 302, 331, 375, 474, 499, 652, 662, 683, 712, 758, 863, 888, 929, 968, 1021, 1041, 1090, 1119, 1217, 1259, 1293, 1336, 1356, 1395, 1483, 1513, 2177, 3059, 3063, 3099, 3115, 3151, 3463
Zero-point energy: 273 kJ/mol
Entropy at 298.15 K (vibrations below 60 cm^-1 counted as 60): 361.5 J/(mol K)
Rotational constants (GHz): 5.158, 1.308, 1.142

c1nc(NC[C@H]2CC[C@]34CCCC[C@H]3CCC[C@@H]4C2)c[nH]1, C18H29N3:

Vibrational wavenumbers, cm⁻¹: 18, 27, 45, 73, 97, 143, 154, 186, 195, 205, 232, 255, 287, 291, 309, 328, 351, 384, 403, 427, 430, 434, 464, 483, 504, 516, 549, 570, 597, 607, 642, 654, 666, 710, 716, 736, 772, 810, 810, 824, 841, 850, 877, 885, 902, 917, 936, 945, 958, 966, 986, 992, 1001, 1015, 1032, 1056, 1063, 1066, 1076, 1085, 1091, 1103, 1119, 1128, 1144, 1147, 1148, 1155, 1172, 1190, 1194, 1211, 1218, 1233, 1261, 1270, 1281, 1286, 1295, 1299, 1300, 1304, 1317, 1326, 1334, 1348, 1357, 1362, 1362, 1366, 1370, 1382, 1386, 1390, 1395, 1399, 1405, 1411, 1413, 1418, 1474, 1479, 1485, 1489, 1491, 1491, 1495, 1499, 1504, 1507, 1508, 1510, 1515, 1550, 1634, 2989, 2993, 3002, 3008, 3012, 3014, 3018, 3020, 3021, 3024, 3025, 3028, 3033, 3040, 3051, 3055, 3060, 3062, 3068, 3069, 3071, 3072, 3073, 3079, 3089, 3265, 3286, 3595, 3689
Zero-point energy: 1197 kJ/mol
Entropy at 298.15 K (vibrations below 60 cm^-1 counted as 60): 569.0 J/(mol K)
Rotational constants (GHz): 0.685, 0.159, 0.144